Calculated enthalpies of isomers (gas phase, 298.15 K, from a machine-learned potential, ±1.5 kJ/mol):

**C17H22N2S**

isomer	ΔH relative to the lowest isomer listed (kJ/mol)
C(=N\c1ccccn1)/[C@]12SCC[C@H]1CC[C@@H]1CCC[C@H]12	0.0
C(=N\c1ccccn1)/[C@]12SCC[C@H]1CC[C@H]1CCC[C@H]12	12.6
C(=N/c1ccccn1)/[C@]12SCC[C@@H]1CC[C@H]1CCC[C@H]12	38.5
C(=N/c1ccccn1)/[C@]12SCC[C@@H]1CC[C@@H]1CCC[C@@H]12	52.3

**C6H11FO2**

isomer	ΔH relative to the lowest isomer listed (kJ/mol)
CC(C)CC(=O)OCF	0.0
CC(=O)OCCCCF	11.9
CC(C)[C@H](O)C(=O)CF	60.1
COC[C@H](F)CC(C)=O	92.7
OC(O)(CF)CC1CC1	110.2
COCC[C@H](F)[C@@H]1CO1	216.9